**Conformers, computed (isolated molecules, atoms numbered as in the SMILES, hydrogens last, ±0.1 kcal/mol)**

NNc1ncnn1/C=N/OB(O)O

conformer	shape	energy above the lowest (kcal/mol)
1	H14-N1-N2-C3 39°; N1-N2-C3-N4 12°; N6-N7-C8-N9 -177°; C8-N9-O10-B11 -178°; N9-O10-B11-O12 0°; hydrogen bond N2-H···N9 2.13 Å	0.00
2	H14-N1-N2-C3 83°; N1-N2-C3-N4 -16°; N6-N7-C8-N9 -178°; C8-N9-O10-B11 -168°; N9-O10-B11-O12 4°; hydrogen bond N2-H···N9 2.23 Å	0.11
3	H14-N1-N2-C3 -132°; N1-N2-C3-N4 10°; N6-N7-C8-N9 -173°; C8-N9-O10-B11 -169°; N9-O10-B11-O12 4°; hydrogen bond N2-H···N9 2.13 Å; hydrogen bond O12-H···N9 2.23 Å	5.32

COC(Cc1ccc(C#N)cc1)(NC(C)=O)OC

conformer	shape	energy above the lowest (kcal/mol)
1	C1-O2-C3-C4 -68°; O2-C3-C4-C5 -65°; C3-C4-C5-C6 -104°; O2-C3-N13-C14 172°; C3-N13-C14-C15 -172°	0.00
2	C1-O2-C3-C4 -50°; O2-C3-C4-C5 -167°; C3-C4-C5-C6 -76°; O2-C3-N13-C14 69°; C3-N13-C14-C15 175°	2.57
3	C1-O2-C3-C4 171°; O2-C3-C4-C5 54°; C3-C4-C5-C6 -70°; O2-C3-N13-C14 58°; C3-N13-C14-C15 179°	2.74
4	C1-O2-C3-C4 -176°; O2-C3-C4-C5 -64°; C3-C4-C5-C6 90°; O2-C3-N13-C14 -175°; C3-N13-C14-C15 25°	4.26

C#C[C@@]1([P@](C)[C@@H](C)S)CCOC1

conformer	shape	energy above the lowest (kcal/mol)
1	C2-C3-P4-C5 58°; C3-P4-C6-C7 164°; P4-C6-S8-H21 -59°	0.00
2	C2-C3-P4-C5 64°; C3-P4-C6-C7 180°; P4-C6-S8-H21 81°	0.78
3	C2-C3-P4-C5 36°; C3-P4-C6-C7 62°; P4-C6-S8-H21 48°	2.30
4	C2-C3-P4-C5 -63°; C3-P4-C6-C7 -71°; P4-C6-S8-H21 -83°	3.28
5	C2-C3-P4-C5 43°; C3-P4-C6-C7 -72°; P4-C6-S8-H21 -61°	3.58

C#C[C@@]1([P@](C)[C@H](C)S)CCOC1

conformer	shape	energy above the lowest (kcal/mol)
1	C2-C3-P4-C5 60°; C3-P4-C6-C7 -63°; P4-C6-S8-H21 60°	0.00
2	C2-C3-P4-C5 57°; C3-P4-C6-C7 -63°; P4-C6-S8-H21 60°	0.87
3	C2-C3-P4-C5 59°; C3-P4-C6-C7 -59°; P4-C6-S8-H21 -159°	1.75
4	C2-C3-P4-C5 32°; C3-P4-C6-C7 178°; P4-C6-S8-H21 170°	3.84
5	C2-C3-P4-C5 40°; C3-P4-C6-C7 42°; P4-C6-S8-H21 -44°	3.88